Enthalpies of isomers, computed (isolated molecules, 298.15 K)

**C9H16N2O2 (±2 kJ/mol)**

isomer                               enthalpy above the lowest of these (kJ/mol)
CC[C@@H]1CCN(NC(C)=O)C(=O)C1         129.8
CC(=O)N1CC[C@@H](N(C)C)CC1=O         126.4
CN(C)[C@@H]1CCC(=O)[C@@H](C(N)=O)C1  118.2
CC(C)[C@@H]1C(=O)NC(=O)[C@H]1N(C)C   88.0
CC(C)N1CC[C@@H](C(N)=O)CC1=O         35.8
CC(C)[C@@H]1CCN(C(N)=O)C(=O)C1       0.0

**C12H26N3O3P (±3 kJ/mol)**

isomer                                                    enthalpy above the lowest of these (kJ/mol)
CO[C@@H]1[C@@H](NO)[C@H]2NCC[C@H]2N[C@@H]1O[C@H](C)P(C)C  42.8
CO[C@@]1(COCN)OC[C@@H]2CN[C@]2(P(C)C)[C@@H]1CN            0.0

**C7H14O2 (±0.8 kJ/mol)**

isomer                 enthalpy above the lowest of these (kJ/mol)
COC[C@@H]1CC[C@@H]1CO  7.6
COC[C@@H]1CC[C@H]1CO   0.0

**C16H15Cl (±1.1 kJ/mol)**

isomer                       enthalpy above the lowest of these (kJ/mol)
ClCc1cccc(/C=C\Cc2ccccc2)c1  4.2
ClCc1cccc(/C=C/Cc2ccccc2)c1  0.0